Computed positions (Å) and forces (kJ/mol/Å, ±0.9), one bond to hydrogen stretched or pressed. Atoms in the order of the SMILES, hydrogens last

molecule	bond	relaxed length (Å)	length (Å)	force on H, away from its neighbour (kJ/mol/Å)	energy above the relaxed shape (kJ/mol)
CC(=O)C/C=C/COP(=O)(O)O	O11–H22	0.976	1.171	-384.6	49.1
C=C[C@H](COC)N/C=C/CF	C2–H14	1.085	0.954	629.1	35.8

CC(=O)C/C=C/COP(=O)(O)O

atom x y z Fx Fy Fz
C1 -1.979 2.961 -0.848 9.0 4.0 -4.1
C2 -1.138 1.754 -0.548 -25.9 -17.4 15.7
O3 0.032 1.703 -0.873 35.2 4.4 -13.2
C4 -1.833 0.609 0.163 3.3 1.6 -1.1
C5 -0.882 -0.359 0.782 2.6 -4.8 2.3
C6 -0.627 -1.570 0.288 -2.6 3.0 -1.1
C7 0.433 -2.454 0.866 8.7 -0.8 -3.6
O8 1.631 -2.386 0.067 -10.4 -15.0 8.2
P9 2.453 -1.037 0.134 -18.9 53.2 -48.4
O10 2.358 -0.346 1.416 0.6 -3.6 19.4
O11 2.056 -0.163 -1.109 -280.4 252.8 87.1
O12 3.853 -1.615 -0.302 11.9 -8.7 5.6
H13 -2.943 2.663 -1.258 1.2 -2.4 1.0
H14 -2.175 3.493 0.084 1.3 -2.3 -0.5
H15 -1.460 3.620 -1.538 -0.3 -0.3 1.0
H16 -2.459 0.116 -0.588 0.1 0.9 -1.1
H17 -2.517 1.033 0.902 0.0 1.7 -1.5
H18 -0.319 -0.018 1.645 -0.2 -0.1 -0.4
H19 -1.133 -1.914 -0.608 0.7 0.4 -0.1
H20 0.143 -3.501 0.848 -1.2 -0.2 0.0
H21 0.670 -2.154 1.884 -0.4 0.7 1.7
H22 1.209 0.611 -0.876 269.7 -266.5 -66.7
H23 4.484 -0.917 -0.494 -4.2 -0.9 -0.3

C=C[C@H](COC)N/C=C/CF

atom x y z Fx Fy Fz
C1 -2.231 -1.675 -0.058 -2.7 8.0 7.9
C2 -1.224 -1.248 -0.815 -197.1 331.9 467.3
C3 -0.538 0.074 -0.625 -9.8 6.5 11.4
C4 -1.033 1.035 -1.711 0.3 -0.3 4.4
O5 -0.300 2.239 -1.763 -0.1 1.3 0.5
C6 -0.525 3.068 -0.639 -0.8 -0.3 -3.2
N7 0.898 -0.027 -0.755 3.4 -4.7 1.5
C8 1.663 -0.515 0.283 1.9 3.3 -4.8
C9 1.231 -1.166 1.374 -0.3 -1.7 3.9
C10 2.195 -1.664 2.382 -0.6 -0.6 -1.3
F11 2.292 -3.062 2.341 0.0 1.0 0.3
H12 -2.728 -2.614 -0.257 1.5 0.8 0.0
H13 -2.579 -1.098 0.790 -2.0 -1.4 -0.1
H14 -0.911 -1.770 -1.550 205.7 -345.2 -484.1
H15 -0.807 0.465 0.367 1.6 1.7 -2.2
H16 -2.097 1.231 -1.549 0.4 -0.2 -0.2
H17 -0.906 0.566 -2.686 -0.4 0.1 -2.2
H18 -0.030 4.013 -0.839 -0.4 -0.5 0.3
H19 -0.112 2.634 0.274 0.8 -0.7 1.4
H20 -1.595 3.243 -0.495 0.5 0.2 -0.1
H21 1.302 0.756 -1.243 0.3 1.1 -1.0
H22 2.726 -0.349 0.151 -1.6 -0.3 0.2
H23 0.183 -1.380 1.525 0.2 -0.1 0.0
H24 3.195 -1.269 2.199 -1.0 -0.3 0.2
H25 1.892 -1.417 3.399 0.3 0.0 -0.2